Calculated enthalpies of isomers (isolated molecules, 298.15 K)

C8H12O4 (±0.9 kJ/mol):

isomer,relative enthalpy (kJ/mol)
CC(=O)CC(=O)C[C@@H](O)[C@H]1CO1,1.6
CC(=O)CC(=O)C[C@@H](O)[C@@H]1CO1,0.0

C11H18N2S (±3 kJ/mol):

isomer,relative enthalpy (kJ/mol)
Cc1nc2c(n1C(C)(C)C)CC[C@@H]2S,0.0
CC(C)(CC#N)[C@@]12CCC[C@@H]1SCN2,4.1
C[C@@H](c1csnn1)C1CCCCCC1,72.6
C#C[C@@]12CCCC[C@@]1(CN)SCNC2,166.7

C16H20N4O (±1.3 kJ/mol):

isomer,relative enthalpy (kJ/mol)
c1cc(NC[C@@]23CCOC[C@H]2CCN3)c2ncncc2c1,20.8
c1cc(NC[C@@]23CCOC[C@@H]2CCN3)c2ncncc2c1,0.0

C12H12N2O (±1 kJ/mol):

isomer,relative enthalpy (kJ/mol)
C/N=C(\Cc1ccncc1)c1ccco1,1.7
C/N=C(/Cc1ccncc1)c1ccco1,0.0